Calculated proton affinities (isolated molecules, 298.15 K, ±0.6 kcal/mol)

**COC(=O)c1ncc(C(F)(F)F)cn1**

| ion formed | atom | proton affinity (kcal/mol) |
| --- | --- | --- |
| COC(=O)c1ncc(C(F)(F)F)c[nH+]1 | N | 210.3 |
| COC(=[OH+])c1ncc(C(F)(F)F)cn1 | O | 202.9 |
| C[OH+]C(=O)c1ncc(C(F)(F)F)cn1 | O | 184.4 |

**CN(C=O)CC=O**

| ion formed | atom | proton affinity (kcal/mol) |
| --- | --- | --- |
| CN(C=[OH+])CC=O | O | 209.3 |

**O=P(O)(O)OC=Cc1ccccc1**

| ion formed | atom | proton affinity (kcal/mol) |
| --- | --- | --- |
| OP(O)(=[OH+])OC=Cc1ccccc1 | O | 209.1 |
| O=P(O)([OH2+])OC=Cc1ccccc1 | O | 180.7 |
| O=P(O)(O)[OH+]C=Cc1ccccc1 | O | 179.9 |